Computed positions (Å) and forces (eV/Å, ±0.009), distorted molecules. Atoms in the order of the SMILES, hydrogens last

## C#CC/C=C/C(=O)OCC(C)=O

Energy above the relaxed shape: 1.621 eV

atom x y z Fx Fy Fz
C1 3.659 2.482 -0.880 -0.912 -0.061 -0.072
C2 2.484 2.713 -0.949 -1.686 1.748 -0.168
C3 1.060 3.235 -1.043 1.582 -4.420 2.128
C4 0.128 2.018 -0.881 -1.896 1.607 0.319
C5 0.443 0.755 -0.676 1.522 -2.665 -0.295
C6 -0.612 -0.384 -0.552 0.844 5.026 -0.262
O7 -1.788 -0.094 -0.557 0.080 -1.121 0.065
O8 -0.044 -1.543 -0.398 -0.650 -1.150 0.350
C9 -1.046 -2.560 -0.253 0.083 -1.900 -1.354
C10 -1.606 -2.725 1.147 -4.889 -5.794 -0.115
C11 -1.171 -1.865 2.226 -0.744 2.281 1.157
O12 -2.523 -3.727 1.321 4.910 5.358 -0.997
H13 4.617 2.110 -0.852 1.465 -0.398 0.091
H14 0.831 3.914 -0.257 0.009 0.751 0.419
H15 0.866 3.593 -1.976 -0.328 1.485 -2.472
H16 -0.966 2.279 -0.871 1.104 -0.332 -0.116
H17 1.526 0.412 -0.697 -1.462 0.517 0.170
H18 -1.851 -2.421 -1.030 0.651 -0.016 1.122
H19 -0.495 -3.491 -0.561 -0.662 0.694 0.621
H20 -1.541 -2.172 3.238 0.162 0.226 -1.167
H21 -0.093 -1.761 2.252 0.244 -0.063 -0.069
H22 -1.561 -0.793 1.957 0.573 -1.770 0.644

Bond to hydrogen, length, relaxed length, force on H away from its neighbour:
C1–H13 1.028 1.061 1.512
C3–H14 1.064 1.094 0.787
C3–H15 1.018 1.093 2.850
C4–H16 1.125 1.084 -1.152
C5–H17 1.136 1.079 -1.553
C9–H18 1.127 1.088 -1.240
C9–H19 1.125 1.086 -1.069
C11–H20 1.120 1.084 -1.170
C11–H21 1.083 1.089 0.235
C11–H22 1.172 1.091 -1.957

## C=C(/C=C\Br)c1ccc([N+](=O)[O-])cc1

Energy above the relaxed shape: 1.901 eV

atom x y z Fx Fy Fz
C1 1.077 0.556 -2.407 2.379 -0.192 -7.185
C2 0.749 0.870 -1.260 -1.234 5.192 8.584
C3 0.925 2.308 -0.647 0.323 -1.759 -2.462
C4 0.641 3.413 -1.315 -1.111 -0.090 -0.608
Br5 -0.393 3.609 -2.944 0.633 -0.307 0.795
C6 0.270 0.012 -0.196 -0.791 -3.571 -0.053
C7 -0.653 0.358 0.779 -0.937 2.839 -0.400
C8 -1.225 -0.548 1.685 0.564 1.701 -0.286
C9 -0.828 -1.842 1.663 2.621 -1.140 -2.643
N10 -1.359 -2.782 2.545 -5.153 4.088 3.534
O11 -1.084 -3.901 2.526 2.108 -4.915 -0.629
O12 -2.280 -2.339 3.341 1.791 -0.330 -1.334
C13 0.114 -2.339 0.689 -1.923 7.850 -0.369
C14 0.598 -1.377 -0.255 -0.367 -0.505 1.603
H15 1.511 1.214 -3.190 -0.435 -0.225 0.997
H16 0.931 -0.412 -2.740 -0.266 -1.874 -0.620
H17 1.488 2.425 0.266 -0.090 -0.178 0.241
H18 0.806 4.351 -0.881 0.270 1.232 0.311
H19 -1.011 1.468 0.718 0.543 -2.194 0.579
H20 -1.890 -0.195 2.442 -0.403 -0.017 0.134
H21 0.407 -3.253 0.583 1.391 -5.364 -0.119
H22 1.303 -1.687 -1.008 0.084 -0.241 -0.070

Bond to hydrogen, length, relaxed length, force on H away from its neighbour:
C1–H15 1.111 1.079 -1.006
C1–H16 1.034 1.081 1.992
C3–H17 1.079 1.087 0.138
C4–H18 1.047 1.080 1.276
C7–H19 1.168 1.081 -2.282
C8–H20 1.068 1.079 0.340
C13–H21 0.966 1.078 5.512
C14–H22 1.077 1.081 0.173

## C/N=N/C[C@H]1CO1

Energy above the relaxed shape: 1.343 eV

atom x y z Fx Fy Fz
C1 2.725 0.760 0.166 -1.724 5.757 -0.039
N2 1.483 0.289 0.680 -3.030 0.085 -0.596
N3 0.435 0.898 0.217 2.376 -1.914 1.951
C4 -0.802 0.311 0.836 2.294 -3.178 -4.674
C5 -1.638 -0.080 -0.354 -1.066 0.210 -0.282
C6 -1.733 -1.425 -0.895 4.135 -3.027 1.790
O7 -2.740 -1.050 -0.082 -1.129 1.772 1.055
H8 3.236 0.130 -0.461 0.993 -1.858 -1.208
H9 3.328 1.106 1.012 0.084 -0.482 -0.135
H10 2.449 1.777 -0.423 0.946 -2.160 0.877
H11 -0.680 -0.583 1.386 0.811 -0.773 0.893
H12 -1.237 1.004 1.359 -2.467 3.956 2.901
H13 -1.894 0.742 -1.036 -0.201 -0.423 0.366
H14 -1.943 -1.606 -1.892 -0.513 -0.103 -1.938
H15 -1.016 -2.300 -0.451 -1.509 2.135 -0.957

Bond to hydrogen, length, relaxed length, force on H away from its neighbour:
C1–H8 1.025 1.088 2.375
C1–H9 1.095 1.089 -0.210
C1–H10 1.207 1.089 -2.464
C4–H11 1.057 1.091 1.212
C4–H12 0.971 1.091 5.491
C5–H13 1.098 1.083 -0.497
C6–H14 1.035 1.082 1.989
C6–H15 1.215 1.083 -2.777